Proton affinities of OC1CCCOC1, calculated (isolated molecules, 298.15 K, ±1.8 kJ/mol)

| ion formed | atom | proton affinity (kJ/mol) |
| --- | --- | --- |
| OC1CCC[OH+]C1 | O | 818.0 |
| [OH2+]C1CCCOC1 | O | 811.4 |